Calculated bonds broken and formed (gas phase, 298.15 K, bond dissociation enthalpies in kcal/mol, machine-learned potential, ±0.5 kcal/mol)

CC(=O)N1CCN(Br)CC1 + hydrogen, [H][H] → O=CN1CCN(Br)CC1 + methane, C: ΔH -7.4 kcal/mol
  broken: C-C in CC(=O)N1CCN(Br)CC1 86.5, H-H in hydrogen, [H][H] 104.1
  formed: C-H in O=CN1CCN(Br)CC1 93.3, C-H in methane, C 104.7